## Conformers (computed, isolated molecules, atoms numbered as in the SMILES, hydrogens last, ±0.1 kcal/mol)

### C[C@@H](CO)O[C@H]1C[C@H](C(N)=O)CN1

conformer  shape                                                                                                                         energy above the lowest (kcal/mol)
1          C1-C2-C3-O4 50°; C2-C3-O4-H20 56°; C1-C2-O5-C6 -44°; C2-O5-C6-C7 170°; C7-C8-C9-N10 123°; hydrogen bond O4-H···N13 1.86 Å     0.00
2          C1-C2-C3-O4 -169°; C2-C3-O4-H20 -52°; C1-C2-O5-C6 146°; C2-O5-C6-C7 -45°; C7-C8-C9-N10 130°; hydrogen bond O4-H···N13 1.85 Å  0.69
3          C1-C2-C3-O4 64°; C2-C3-O4-H20 52°; C1-C2-O5-C6 110°; C2-O5-C6-C7 -179°; C7-C8-C9-N10 138°                                     1.42
4          C1-C2-C3-O4 61°; C2-C3-O4-H20 49°; C1-C2-O5-C6 149°; C2-O5-C6-C7 166°; C7-C8-C9-N10 143°                                      4.34

### CCOC#Cc1cncnn1

conformer  shape             energy above the lowest (kcal/mol)
1          C1-C2-O3-C4 66°   0.00
2          C1-C2-O3-C4 180°  0.18